Reaction enthalpies from bond strengths, calculated (gas phase, 298.15 K, bond dissociation enthalpies in kcal/mol, ±0.5 kcal/mol)

Cc1cccc([SiH3])c1 + chlorine (ClCl) → chloromethane (CCl) + [SiH3]c1cccc(Cl)c1; broken C-C in Cc1cccc([SiH3])c1 103.0, Cl-Cl in chlorine (ClCl) 57.8; formed C-Cl in chloromethane (CCl) 83.6, C-Cl in [SiH3]c1cccc(Cl)c1 96.6; ΔH 160.8 - 180.2 = -19.4 kcal/mol

C=Cc1cccc(NCC(C)=O)c1 + hydrogen sulfide (S) → C=CS + CC(=O)CNc1ccccc1; broken C-C in C=Cc1cccc(NCC(C)=O)c1 115.7, S-H in hydrogen sulfide (S) 90.9; formed C-S in C=CS 86.2, C-H in CC(=O)CNc1ccccc1 112.2; ΔH 206.6 - 198.4 = 8.2 kcal/mol

c1cc2c(nn1)OCC2 + chlorine (ClCl) → hydrogen chloride (Cl) + Clc1cc2c(nn1)OCC2; broken H-C in c1cc2c(nn1)OCC2 109.0, Cl-Cl in chlorine (ClCl) 57.8; formed H-Cl in hydrogen chloride (Cl) 103.0, C-Cl in Clc1cc2c(nn1)OCC2 92.6; ΔH 166.8 - 195.6 = -28.8 kcal/mol

CSc1cc(Cl)n[nH]1 + chlorine (ClCl) → hydrogen chloride (Cl) + CSc1[nH]nc(Cl)c1Cl; broken H-C in CSc1cc(Cl)n[nH]1 122.0, Cl-Cl in chlorine (ClCl) 57.8; formed H-Cl in hydrogen chloride (Cl) 103.0, C-Cl in CSc1[nH]nc(Cl)c1Cl 103.3; ΔH 179.8 - 206.3 = -26.5 kcal/mol

C=CCCc1cccc(C(N)=O)c1 + water (O) → NC(=O)c1cccc(CCO)c1 + ethylene (C=C); broken C-C in C=CCCc1cccc(C(N)=O)c1 101.1, O-H in water (O) 118.6; formed C-O in NC(=O)c1cccc(CCO)c1 95.6, C-H in ethylene (C=C) 110.5; ΔH 219.7 - 206.1 = 13.6 kcal/mol